**Calculated reaction thermochemistry (isolated molecules, 298.15 K, from a machine-learned potential, ±0.7 kcal/mol)**

reaction	heat of reaction (kcal/mol)	Gibbs energy of reaction (kcal/mol)
NC(=O)c1coc(N)n1 + O[N+](=O)[O-] ⇌ NC(=O)c1nc(N)oc1[N+](=O)[O-] + O	-17.8	-16.1
NC(=O)c1coc(O)n1 + O ⇌ N + O=C(O)c1coc(O)n1	4.9	5.3